Geometry and vibrations, computed (gas phase, Å, at the energy minimum)

CC[C@@H](O)[C@H](O)P(C)C, C6H15O2P

Harmonic vibrations (cm^-1): 59, 77, 97, 127, 168, 186, 196, 218, 225, 252, 284, 306, 330, 372, 397, 481, 523, 692, 717, 737, 772, 787, 828, 860, 891, 926, 964, 968, 1000, 1070, 1080, 1121, 1152, 1225, 1246, 1271, 1316, 1331, 1336, 1337, 1377, 1408, 1417, 1450, 1467, 1467, 1477, 1482, 1488, 1506, 1517, 2998, 3024, 3029, 3031, 3041, 3046, 3091, 3112, 3115, 3118, 3128, 3136, 3146, 3758, 3775
Zero-point energy: 547 kJ/mol
Entropy at 298.15 K (vibrations below 60 cm^-1 counted as 60): 454.7 J/(mol K)
Rotational constants (GHz): 2.426, 0.757, 0.686

24
CC[C@@H](O)[C@H](O)P(C)C
C 2.7719 -1.9034 0.7059
C 1.3423 -1.7660 0.2040
C 0.9308 -0.3196 0.0113
O 1.7852 0.2347 -0.9895
C -0.5189 -0.1709 -0.4458
O -0.6849 -0.7121 -1.7454
P -1.0252 1.6248 -0.4508
C -1.2990 1.8584 1.3518
C -2.7584 1.4150 -1.0006
H 3.4691 -1.4438 0.0092
H 3.0439 -2.9509 0.8223
H 2.8926 -1.4162 1.6742
H 0.6472 -2.2206 0.9129
H 1.2177 -2.2893 -0.7448
H 1.0665 0.2189 0.9573
H 1.5667 1.1689 -1.0776
H -1.1808 -0.7311 0.2215
H 0.1264 -0.4998 -2.2224
H -1.9150 1.0619 1.7736
H -1.8026 2.8110 1.5127
H -0.3489 1.8945 1.8825
H -2.7647 1.0596 -2.0283
H -3.2690 2.3762 -0.9604
H -3.2927 0.6997 -0.3736

CC[C@@H](O)[C@H](O)[SiH3], C4H12O2Si

Harmonic vibrations (cm^-1): 79, 88, 124, 164, 217, 242, 263, 278, 329, 405, 426, 475, 506, 616, 648, 773, 804, 901, 938, 960, 967, 988, 1014, 1078, 1085, 1127, 1153, 1186, 1249, 1288, 1332, 1349, 1388, 1404, 1412, 1429, 1483, 1508, 1521, 2248, 2252, 2280, 2976, 3005, 3035, 3037, 3080, 3111, 3123, 3780, 3856
Zero-point energy: 413 kJ/mol
Entropy at 298.15 K (vibrations below 60 cm^-1 counted as 60): 401.5 J/(mol K)
Rotational constants (GHz): 2.977, 1.390, 1.005

19
CC[C@@H](O)[C@H](O)[SiH3]
C -0.4666 -0.8197 -2.3204
C -0.7317 -0.1902 -0.9602
C 0.5451 0.0959 -0.1881
O 1.4062 0.9843 -0.9114
C 0.2993 0.7912 1.1387
O 1.5423 1.0734 1.7800
Si -0.6923 -0.2231 2.3868
H 0.1057 -1.7432 -2.2189
H -1.3986 -1.0615 -2.8274
H 0.0882 -0.1412 -2.9678
H -1.3571 -0.8603 -0.3660
H -1.2834 0.7446 -1.0796
H 1.0824 -0.8406 0.0031
H 1.8301 0.4956 -1.6184
H -0.2316 1.7282 0.9209
H 2.1127 1.4363 1.0940
H -2.1104 -0.2973 1.9790
H -0.1423 -1.5925 2.4485
H -0.5981 0.4202 3.7071

CCC[C@@H](O)[C@H](O)CC#N, C7H13NO2

Harmonic vibrations (cm^-1): 50, 64, 87, 121, 134, 151, 248, 250, 279, 295, 304, 350, 373, 429, 457, 517, 572, 680, 749, 834, 879, 917, 952, 960, 1004, 1063, 1071, 1098, 1117, 1154, 1164, 1200, 1222, 1272, 1285, 1302, 1340, 1348, 1368, 1397, 1402, 1420, 1434, 1458, 1476, 1484, 1499, 1509, 1515, 2295, 3013, 3017, 3033, 3039, 3052, 3076, 3083, 3091, 3114, 3121, 3133, 3789, 3860
Zero-point energy: 520 kJ/mol
Entropy at 298.15 K (vibrations below 60 cm^-1 counted as 60): 448.8 J/(mol K)
Rotational constants (GHz): 2.031, 0.676, 0.587

23
CCC[C@@H](O)[C@H](O)CC#N
C 1.9732 -1.9225 2.0279
C 0.6487 -1.4404 1.4537
C 0.8372 -0.3092 0.4515
C -0.4584 0.1450 -0.1957
O -1.3724 0.6975 0.7539
C -0.2360 1.2657 -1.2029
O 0.2231 2.4340 -0.5612
C -1.5142 1.5893 -1.9893
C -1.9421 0.4602 -2.8116
N -2.2395 -0.4615 -3.4433
H 1.8263 -2.7301 2.7429
H 2.4914 -1.1107 2.5382
H 2.6271 -2.2879 1.2363
H 0.1312 -2.2719 0.9685
H 0.0107 -1.1108 2.2791
H 1.3131 0.5478 0.9318
H 1.5088 -0.6465 -0.3428
H -0.9266 -0.7017 -0.7099
H -1.5009 0.0653 1.4623
H 0.5438 0.9624 -1.9017
H -0.3082 2.5316 0.2361
H -1.3241 2.4482 -2.6297
H -2.3124 1.8466 -1.2941

CCC[C@@H](O)[C@@H](O)OC(F)(F)F, C6H11F3O3

Harmonic vibrations (cm^-1): 23, 32, 55, 91, 107, 160, 185, 210, 257, 280, 331, 382, 393, 432, 446, 507, 541, 557, 611, 643, 673, 734, 780, 867, 875, 900, 943, 1000, 1050, 1054, 1093, 1135, 1137, 1174, 1199, 1228, 1269, 1287, 1305, 1315, 1332, 1352, 1390, 1408, 1418, 1423, 1434, 1467, 1490, 1497, 1509, 1518, 3026, 3036, 3047, 3074, 3084, 3096, 3113, 3120, 3121, 3759, 3802
Zero-point energy: 477 kJ/mol
Entropy at 298.15 K (vibrations below 60 cm^-1 counted as 60): 472.8 J/(mol K)
Rotational constants (GHz): 1.628, 0.483, 0.434

23
CCC[C@@H](O)[C@@H](O)OC(F)(F)F
C -1.8392 2.2282 -1.1728
C -0.3409 1.9621 -1.2229
C 0.1418 0.9769 -0.1627
C -0.4391 -0.4149 -0.3219
O -0.0980 -1.0167 -1.5645
C -0.0402 -1.3688 0.7945
O -0.5793 -2.6199 0.6082
O 1.4073 -1.4266 0.7550
C 2.0203 -1.6480 1.9251
F 1.6082 -2.7580 2.5317
F 1.8242 -0.6425 2.7912
F 3.3198 -1.7462 1.7009
H -2.1192 2.9997 -1.8879
H -2.4156 1.3364 -1.4158
H -2.1435 2.5660 -0.1811
H 0.1975 2.9007 -1.0850
H -0.0685 1.5880 -2.2106
H 1.2309 0.9033 -0.1887
H -0.1215 1.3472 0.8328
H -1.5281 -0.3782 -0.3121
H 0.8602 -0.9832 -1.6469
H -0.3502 -1.0053 1.7719
H -0.5268 -2.8002 -0.3384

CCC[C@@H](O)[C@H](O)OC(F)(F)F, C6H11F3O3

Harmonic vibrations (cm^-1): 25, 45, 67, 93, 105, 117, 190, 232, 250, 286, 296, 346, 365, 399, 452, 520, 531, 563, 631, 664, 685, 750, 780, 861, 884, 919, 931, 1010, 1024, 1064, 1102, 1126, 1133, 1178, 1201, 1248, 1275, 1284, 1306, 1313, 1325, 1344, 1364, 1407, 1410, 1420, 1443, 1470, 1485, 1503, 1509, 1518, 3030, 3035, 3037, 3043, 3079, 3094, 3114, 3119, 3121, 3755, 3823
Zero-point energy: 477 kJ/mol
Entropy at 298.15 K (vibrations below 60 cm^-1 counted as 60): 475.7 J/(mol K)
Rotational constants (GHz): 2.123, 0.379, 0.377

23
CCC[C@@H](O)[C@H](O)OC(F)(F)F
C -2.8589 2.2040 -0.0668
C -1.9592 1.2008 0.6394
C -0.8545 0.6910 -0.2747
C 0.0734 -0.2880 0.4104
O -0.6781 -1.4453 0.7589
C 1.2083 -0.7214 -0.5058
O 0.7590 -1.4524 -1.5794
O 2.0718 -1.5263 0.3386
C 3.3735 -1.5253 0.0203
F 3.6065 -1.8887 -1.2380
F 3.9988 -2.3666 0.8260
F 3.9253 -0.3130 0.1774
H -3.3292 1.7540 -0.9413
H -2.2897 3.0702 -0.4050
H -3.6496 2.5595 0.5918
H -1.5105 1.6640 1.5218
H -2.5471 0.3547 0.9940
H -1.2865 0.2096 -1.1543
H -0.2571 1.5330 -0.6354
H 0.5072 0.1677 1.3043
H -0.1381 -1.9822 1.3449
H 1.7776 0.1254 -0.8829
H 0.0572 -2.0246 -1.2442

CCC[C@@H](O)[C@@H](O)S, C5H12O2S

Harmonic vibrations (cm^-1): 65, 82, 95, 189, 218, 251, 266, 290, 316, 355, 387, 406, 443, 513, 600, 735, 754, 854, 876, 913, 985, 1034, 1061, 1102, 1112, 1124, 1177, 1237, 1260, 1290, 1324, 1332, 1349, 1359, 1396, 1417, 1417, 1446, 1482, 1503, 1508, 1517, 2687, 2990, 3033, 3036, 3046, 3051, 3080, 3099, 3113, 3114, 3786, 3835
Zero-point energy: 448 kJ/mol
Entropy at 298.15 K (vibrations below 60 cm^-1 counted as 60): 413.8 J/(mol K)
Rotational constants (GHz): 3.173, 0.871, 0.758

20
CCC[C@@H](O)[C@@H](O)S
C -0.0578 0.7745 2.7673
C 0.3867 0.2125 1.4245
C -0.4115 0.8177 0.2777
C 0.0460 0.3946 -1.1083
O 1.3628 0.8750 -1.2903
C 0.0086 -1.1181 -1.3026
O -1.2957 -1.5517 -1.0183
S 0.5516 -1.5937 -2.9762
H -1.1142 0.5692 2.9439
H 0.0798 1.8556 2.7993
H 0.5104 0.3405 3.5888
H 0.2579 -0.8720 1.4317
H 1.4477 0.4096 1.2691
H -1.4667 0.5651 0.3851
H -0.3305 1.9061 0.3170
H -0.6330 0.8333 -1.8501
H 1.6763 0.5509 -2.1405
H 0.7508 -1.5844 -0.6495
H -1.3621 -2.4790 -1.2574
H -0.4072 -0.9057 -3.6110